Enthalpies of homolysis, computed (isolated molecules, 298.15 K, machine-learned potential, ±1.8 kJ/mol)

CCC=NCC#N

{"bond": "C-C", "radicals_formed": "methyl radical ([CH3]) + [CH2]C=NCC#N", "enthalpy_of_homolysis_kj_per_mol": 334}
{"bond": "C-C", "radicals_formed": "ethyl radical ([CH2]C) + [CH]=NCC#N", "enthalpy_of_homolysis_kj_per_mol": 385}
{"bond": "C-N", "radicals_formed": "CCC=[N] + [CH2]C#N", "enthalpy_of_homolysis_kj_per_mol": 273}
{"bond": "C-C", "radicals_formed": "[CH2]N=CCC + [C]#N", "enthalpy_of_homolysis_kj_per_mol": 445}
{"bond": "C-H", "radicals_formed": "[CH2]CC=NCC#N + hydrogen atom ([H])", "enthalpy_of_homolysis_kj_per_mol": 429}
{"bond": "C-H", "radicals_formed": "C[CH]C=NCC#N + hydrogen atom ([H])", "enthalpy_of_homolysis_kj_per_mol": 366}
{"bond": "C-H", "radicals_formed": "CC[C]=NCC#N + hydrogen atom ([H])", "enthalpy_of_homolysis_kj_per_mol": 409}
{"bond": "C-H", "radicals_formed": "CCC=N[CH]C#N + hydrogen atom ([H])", "enthalpy_of_homolysis_kj_per_mol": 348}

CCC=NCCC

{"bond": "C-C", "radicals_formed": "methyl radical ([CH3]) + [CH2]C=NCCC", "enthalpy_of_homolysis_kj_per_mol": 330}
{"bond": "C-C", "radicals_formed": "ethyl radical ([CH2]C) + [CH]=NCCC", "enthalpy_of_homolysis_kj_per_mol": 375}
{"bond": "C-N", "radicals_formed": "CCC=[N] + [CH2]CC", "enthalpy_of_homolysis_kj_per_mol": 316}
{"bond": "C-C", "radicals_formed": "[CH2]N=CCC + ethyl radical ([CH2]C)", "enthalpy_of_homolysis_kj_per_mol": 328}
{"bond": "C-C", "radicals_formed": "[CH2]CN=CCC + methyl radical ([CH3])", "enthalpy_of_homolysis_kj_per_mol": 378}
{"bond": "C-H", "radicals_formed": "[CH2]CC=NCCC + hydrogen atom ([H])", "enthalpy_of_homolysis_kj_per_mol": 427}
{"bond": "C-H", "radicals_formed": "C[CH]C=NCCC + hydrogen atom ([H])", "enthalpy_of_homolysis_kj_per_mol": 367}
{"bond": "C-H", "radicals_formed": "CC[C]=NCCC + hydrogen atom ([H])", "enthalpy_of_homolysis_kj_per_mol": 405}
{"bond": "C-H", "radicals_formed": "CC[CH]N=CCC + hydrogen atom ([H])", "enthalpy_of_homolysis_kj_per_mol": 366}
{"bond": "C-H", "radicals_formed": "C[CH]CN=CCC + hydrogen atom ([H])", "enthalpy_of_homolysis_kj_per_mol": 417}
{"bond": "C-H", "radicals_formed": "[CH2]CCN=CCC + hydrogen atom ([H])", "enthalpy_of_homolysis_kj_per_mol": 426}